Electron affinities of radicals, calculated (gas phase, 298.15 K, ±0.6 kcal/mol)

radical	anion	electron affinity (kcal/mol)
COc1ccc(C2CC[C](C(C)C)C2=O)cc1	COc1ccc(C2CC[C-](C(C)C)C2=O)cc1	41.8
COc1ccc([C]2CCC(C(C)C)C2=O)cc1	COc1ccc([C-]2CCC(C(C)C)C2=O)cc1	44.3